Bond strengths, computed (gas phase, 298.15 K, ±0.02 eV)

CC(=O)c1cc(N(C)C)no1:

bond: radicals formed | bond dissociation enthalpy (eV)
C-H: CC(=O)c1[c]c(N(C)C)no1 + hydrogen atom ([H]) | 5.261
C-N: CC(=O)c1c[c]no1 + C[N]C | 4.495
C-C: acetyl radical (C[C]=O) + CN(C)c1c[c]on1 | 4.462
C-H: [CH2]C(=O)c1cc(N(C)C)no1 + hydrogen atom ([H]) | 4.153
C-H: [CH2]N(C)c1cc(C(C)=O)on1 + hydrogen atom ([H]) | 4.001
C-C: methyl radical ([CH3]) + CN(C)c1cc([C]=O)on1 | 3.843
C-N: C[N]c1cc(C(C)=O)on1 + methyl radical ([CH3]) | 3.302

COCC(=O)OC(C)=O:

C-H: [CH2]C(=O)OC(=O)COC + hydrogen atom ([H]) | 4.282
C-H: [CH2]OCC(=O)OC(C)=O + hydrogen atom ([H]) | 4.228
C-C: COCC(=O)O[C]=O + methyl radical ([CH3]) | 3.991
C-O: COCC([O])=O + acetyl radical (C[C]=O) | 3.974
C-O: COC[C]=O + CC([O])=O | 3.871
C-H: CO[CH]C(=O)OC(C)=O + hydrogen atom ([H]) | 3.728
C-C: [CH2]OC + CC(=O)O[C]=O | 3.675
C-O: methyl radical ([CH3]) + CC(=O)OC(=O)C[O] | 3.651
C-O: methoxy radical (C[O]) + [CH2]C(=O)OC(C)=O | 3.445